Calculated torsional energies (isolated molecules, the rest relaxed at each angle, atoms numbered as in the SMILES, hydrogens last, machine-learned potential, ±0.4 kJ/mol)

O=C1C[C@@H](CF)N1

C3-C4-C5-F6 angle (degrees)  energy (kJ/mol)
0                            18.5
30                           6.8
60                           7.6
90                           21.5
120                          19.1
150                          2.9
180                          1.4
210                          12.7
240                          16.1
270                          5.7
300                          5.6
330                          17.2

CC(=O)O[C@@H]1C=C([SiH3])C1

C1-C2-O4-C5 angle (degrees)  energy (kJ/mol)
0                            28.8
30                           33.1
60                           46.1
90                           50.9
120                          36.8
150                          10.6
180                          0.0
210                          10.7
240                          35.4
270                          52.1
300                          46.1
330                          34.1

N#CC[C@@H]1CCCC1=O

C2-C3-C4-C5 angle (degrees)  energy (kJ/mol)
0                            11.1
30                           4.1
60                           0.9
90                           13.7
120                          28.6
150                          25.5
180                          11.9
210                          11.4
240                          12.2
270                          4.0
300                          0.0
330                          7.0

C=CC[C@@H]1CC(=O)NC1=O

C1-C2-C3-C4 angle (degrees)  energy (kJ/mol)
0                            2.2
30                           8.7
60                           12.8
90                           4.1
120                          0.0
150                          5.1
180                          11.3
210                          6.9
240                          2.9
270                          5.7
300                          10.3
330                          6.0

COC(=O)C1C=COC=C1

C1-O2-C3-O4 angle (degrees)  energy (kJ/mol)
0                            0.0
30                           11.1
60                           35.3
90                           54.2
120                          51.3
150                          40.7
180                          40.7
210                          40.7
240                          51.3
270                          54.2
300                          35.3
330                          11.1